Calculated deprotonation enthalpies (isolated molecules, 298.15 K, from a machine-learned potential, ±2 kJ/mol)

NC(=O)C(CO)NC(=O)c1ccccc1:

ion formed: atom | deprotonation enthalpy (kJ/mol)
- NC(=O)C(CO)[N-]C(=O)c1ccccc1: N | 1418.4
- [NH-]C(=O)C(CO)NC(=O)c1ccccc1: N | 1445.0
- NC(=O)[C-](CO)NC(=O)c1ccccc1: C | 1494.5

N#CCC(N)(C#N)C1CC1:

- N#C[CH-]C(N)(C#N)C1CC1: C | 1498.3
- N#CCC([NH-])(C#N)C1CC1: N | 1519.5

CS(=O)(=O)N1CCC(Cl)C1:

- [CH2-]S(=O)(=O)N1CCC(Cl)C1: C | 1518.0

C=CC=CC(=O)CCl:

- C=CC=CC(=O)[CH-]Cl: C | 1473.2

CP(C)CC(=O)C=[N+]=[N-]:

- CP(C)[CH-]C(=O)C=[N+]=[N-]: C | 1476.0

CS(=O)(=O)CC=CC(=O)CC=O:

- CS(=O)(=O)CC=CC(=O)[CH-]C=O: C | 1350.8
- CS(=O)(=O)[CH-]C=CC(=O)CC=O: C | 1373.9
- [CH2-]S(=O)(=O)CC=CC(=O)CC=O: C | 1485.0

CC(=O)Oc1cc(C(=O)O)cc(C(N)=O)n1:

- CC(=O)Oc1cc(C(=O)[O-])cc(C(N)=O)n1: O | 1373.9
- [CH2-]C(=O)Oc1cc(C(=O)O)cc(C(N)=O)n1: C | 1464.8
- CC(=O)Oc1cc(C(=O)O)cc(C([NH-])=O)n1: N | 1471.6

COc1cccc(CCCO)c1:

- COc1cccc(CCC[O-])c1: O | 1534.9

CNc1cc(C(C)N2CCC(C(C)(C)C)CC2O)cnn1:

- C[N-]c1cc(C(C)N2CCC(C(C)(C)C)CC2O)cnn1: N | 1476.5
- CNc1cc(C(C)N2CCC(C(C)(C)C)CC2[O-])cnn1: O | 1500.1